# Tautomeric equilibria (calculated, gas phase, 298.15 K, ±0.6 kcal/mol)

tautomer A: tautomer B, ΔH (A to B) (kcal/mol), ΔG (A to B) (kcal/mol), B at equilibrium (%)
COC(=O)c1cnccc1NC(C)=O: C=C(O)N=c1cc[nH]cc1C(=O)OC, 41.9, 42.1, <1
COC(=O)c1cnccc1NC(C)=O: COC(=O)c1cnccc1N=C(C)O, 16.6, 16.5, <1
COC(=O)c1cnccc1NC(C)=O: C=C(O)N=C1C=CN=CC1C(=O)OC, 57.3, 57.8, <1
COC(=O)c1cnccc1NC(C)=O: C=C(O)Nc1ccncc1C(=O)OC, 24.3, 24.9, <1
C[Si](C)(C)NC(=S)NN: C[Si](C)(C)N=C(S)NN, 14.6, 14.5, <1
C[Si](C)(C)NC(=S)NN: C[Si](C)(C)NC(S)=NN, 9.4, 8.9, <1
C=C(C)c1ccc([SiH3])[nH]1: CC(C)=C1C=CC([SiH3])=N1, 10.5, 10.2, <1